**Electron affinities of radicals, calculated (gas phase, 298.15 K, ±1.9 kJ/mol)**

| radical | anion | electron affinity (kJ/mol) |
| --- | --- | --- |
| O=C([CH]C1CO1)NO | O=C([CH-]C1CO1)NO | 216 |
| O=C(CC1CO1)[N]O | O=C(CC1CO1)[N-]O | 256 |
| [O]NC(=O)CC1CO1 | O=C(CC1CO1)N[O-] | 182 |